Distorted molecules: calculated positions (Å) and forces (meV/Å, ±9); atoms in the order of the SMILES, hydrogens last

**C#C[C@H]1C(=O)NC(=O)[C@@H]1C(F)(F)F**

Energy above the relaxed shape: 719 meV

Positions:
C1 1.272 2.577 1.314
C2 0.569 1.653 0.994
C3 -0.260 0.533 0.578
C4 -1.410 0.982 -0.334
O5 -2.206 1.851 -0.117
N6 -1.379 0.175 -1.456
C7 -0.344 -0.736 -1.507
O8 -0.140 -1.518 -2.393
C9 0.492 -0.532 -0.242
C10 0.669 -1.828 0.518
F11 1.302 -1.606 1.674
F12 1.373 -2.717 -0.168
F13 -0.375 -2.310 0.777
H14 1.884 3.394 1.606
H15 -0.728 0.080 1.455
H16 -2.057 0.258 -2.198
H17 1.482 -0.186 -0.535

Forces:
C1 1 0 0
C2 -12 7 17
C3 31 -32 -50
C4 -8 62 45
O5 9 -32 -21
N6 -68 12 -34
C7 119 13 88
O8 -37 -23 -38
C9 574 396 -252
C10 6920 3734 -2061
F11 942 400 595
F12 1001 -297 -556
F13 -9413 -4350 2311
H14 -8 -11 -5
H15 -5 19 18
H16 2 7 0
H17 -49 95 -57

**C[C@H](CS(C)(=O)=O)OC(=O)Cc1ccc(F)cc1**

Energy above the relaxed shape: 9644 meV

Positions:
C1 0.065 1.912 3.449
C2 0.105 1.784 2.050
C3 -1.249 2.526 1.359
S4 -1.451 2.581 -0.285
C5 -0.041 2.896 -1.138
O6 -2.620 3.234 -0.598
O7 -1.898 0.975 -0.558
O8 -0.192 0.370 1.755
C9 0.303 -0.283 0.777
O10 1.199 0.177 0.095
C11 -0.317 -1.708 0.495
C12 0.288 -2.406 -0.492
C13 -0.213 -1.871 -1.826
C14 0.284 -2.626 -3.022
C15 1.240 -3.537 -3.027
F16 1.520 -4.100 -4.170
C17 1.576 -3.910 -1.674
C18 1.340 -3.385 -0.616
H19 0.269 3.150 3.647
H20 -0.816 1.701 3.908
H21 0.946 1.527 3.796
H22 0.742 1.957 1.347
H23 -2.072 2.248 1.877
H24 -1.035 3.678 1.498
H25 -0.176 2.928 -2.180
H26 0.135 3.876 -0.873
H27 0.751 2.145 -0.860
H28 -1.294 -1.725 0.527
H29 -0.056 -2.229 1.526
H30 -1.248 -1.248 -1.927
H31 -0.318 -2.245 -3.993
H32 2.413 -4.587 -1.825
H33 1.765 -3.612 0.500

Forces:
C1 2749 6728 602
C2 -8139 -2602 -2773
C3 6426 4028 2298
S4 -3846 -13374 -2151
C5 1982 -1118 593
O6 -2701 4818 -1123
O7 2996 4972 736
O8 -2064 -32 3260
C9 894 -721 -3084
O10 135 -203 -118
C11 4772 1818 8556
C12 546 227 -9613
C13 -51 -3555 591
C14 -5152 5772 -1273
C15 -2046 803 3098
F16 1317 -1349 -397
C17 6437 -6738 -12769
C18 -4030 6208 14170
H19 -703 -3142 -352
H20 -2247 -1084 1187
H21 1759 -1525 1713
H22 5470 1932 -2701
H23 -2824 -866 913
H24 -472 -1696 736
H25 -770 -489 -1203
H26 1410 2327 670
H27 -762 822 -140
H28 -5070 518 -316
H29 -428 755 -1350
H30 3021 -1235 414
H31 1854 -1230 1910
H32 88 -656 1000
H33 -552 -112 -3081

**C#CCCC[C@H](S)Br**

Energy above the relaxed shape: 1643 meV

Positions:
C1 0.058 -1.557 -2.394
C2 -0.819 -1.176 -1.499
C3 -1.391 -0.665 -0.289
C4 -0.654 -0.581 1.049
C5 0.685 -0.124 0.842
C6 0.701 1.306 0.307
S7 2.473 1.775 0.398
Br8 -0.385 2.450 1.426
H9 0.551 -2.149 -3.132
H10 -2.284 -1.249 -0.287
H11 -1.682 0.419 -0.563
H12 -0.505 -1.752 1.295
H13 -1.293 -0.251 1.819
H14 1.210 -0.689 0.024
H15 1.252 -0.104 1.779
H16 0.351 1.423 -0.680
H17 2.248 3.051 -0.205

Forces:
C1 -4692 1689 4612
C2 6641 -2368 -4805
C3 -1728 2966 -765
C4 -844 -6776 -1393
C5 2150 1947 -583
C6 1851 9 1453
S7 -1003 1963 -1142
Br8 -213 385 78
H9 -64 188 -110
H10 -1123 -16 975
H11 -81 -1444 444
H12 -392 2219 -68
H13 -318 1053 693
H14 -434 63 1077
H15 142 -275 -252
H16 -438 25 -1013
H17 543 -1627 800

**CC(C)/C=C/Br**

Energy above the relaxed shape: 663 meV

Positions:
C1 -1.413 -0.748 -0.478
C2 0.026 -0.343 -0.228
C3 0.682 -1.233 0.817
C4 0.095 1.129 0.232
C5 0.736 1.957 -0.474
Br6 0.914 3.802 0.045
H7 -1.468 -1.870 -0.801
H8 -1.705 -0.102 -1.356
H9 -1.970 -0.574 0.355
H10 0.641 -0.453 -1.186
H11 1.702 -1.017 1.036
H12 0.108 -1.228 1.714
H13 0.621 -2.296 0.563
H14 -0.470 1.332 1.082
H15 1.315 1.791 -1.402

Forces:
C1 1877 -1376 -4243
C2 1550 72 -512
C3 -676 -969 -365
C4 -1369 -4560 -86
C5 2719 3694 -2436
Br6 -101 -249 -96
H7 -21 2030 640
H8 -428 -836 997
H9 -1886 433 2208
H10 -911 275 1097
H11 686 408 99
H12 -368 486 1037
H13 152 99 -534
H14 -625 673 1386
H15 -599 -178 810

**O=[N+]([O-])[C@H](CCl)c1ccccc1**

Energy above the relaxed shape: 177 meV

Positions:
O1 0.322 0.611 2.854
N2 1.146 0.088 2.100
O3 1.933 -0.812 2.379
C4 1.188 0.547 0.669
C5 1.018 2.042 0.572
Cl6 2.347 2.884 1.396
C7 0.137 -0.162 -0.102
C8 0.475 -0.979 -1.180
C9 -0.516 -1.632 -1.927
C10 -1.846 -1.447 -1.652
C11 -2.192 -0.671 -0.575
C12 -1.249 0.009 0.207
H13 2.175 0.283 0.298
H14 0.095 2.327 1.079
H15 1.001 2.376 -0.466
H16 1.507 -1.085 -1.468
H17 -0.235 -2.248 -2.743
H18 -2.602 -1.991 -2.219
H19 -3.232 -0.591 -0.250
H20 -1.506 0.594 1.032

Forces:
O1 638 -487 -485
N2 171 -78 358
O3 -599 513 178
C4 470 373 -401
C5 -413 273 437
Cl6 102 63 3
C7 -1737 -292 -430
C8 -341 37 -15
C9 787 616 139
C10 -381 -752 -123
C11 -831 1085 1591
C12 1661 -1501 -1834
H13 -5 -190 193
H14 125 100 -165
H15 15 -217 138
H16 199 -132 69
H17 315 -441 -555
H18 193 281 154
H19 248 19 -354
H20 -618 729 1101

**Clc1ccc(CO[SiH2]c2cccs2)cc1**

Energy above the relaxed shape: 3106 meV

Positions:
Cl1 -0.944 -1.419 3.593
C2 -0.314 -0.291 2.439
C3 -1.064 0.821 2.094
C4 -0.565 1.699 1.135
C5 0.669 1.475 0.536
C6 1.166 2.361 -0.572
O7 1.333 1.652 -1.795
Si8 0.143 0.778 -2.515
C9 -0.185 -0.847 -1.698
C10 -1.273 -1.177 -0.920
C11 -1.198 -2.474 -0.352
C12 -0.142 -2.827 -0.790
S13 0.926 -2.159 -1.725
C14 1.417 0.362 0.923
C15 0.931 -0.529 1.867
H16 -2.026 0.988 2.555
H17 -1.156 2.556 0.840
H18 2.143 2.778 -0.328
H19 0.470 3.191 -0.719
H20 0.618 0.578 -3.891
H21 -1.132 1.526 -2.470
H22 -2.096 -0.496 -0.753
H23 -1.953 -2.902 0.290
H24 0.267 -4.115 -0.426
H25 2.373 0.172 0.451
H26 1.496 -1.404 2.152

Forces:
Cl1 -3 -6 6
C2 -27 5 2
C3 16 25 -29
C4 7 -21 17
C5 0 -8 25
C6 -19 29 -40
O7 46 12 1
Si8 -232 -46 122
C9 -478 1972 -682
C10 -909 2089 -458
C11 -9925 5171 3250
C12 10272 -15279 1300
S13 1831 2436 -2197
C14 -9 -18 -2
C15 39 -10 -15
H16 -11 -1 8
H17 -5 4 -3
H18 9 0 11
H19 15 -16 2
H20 29 -2 -13
H21 4 60 -33
H22 28 177 -92
H23 361 -213 -105
H24 -1032 3628 -1088
H25 -1 3 9
H26 -3 9 0

**CC(C)/C=C\[C@H](C=O)Oc1ccccc1**

Energy above the relaxed shape: 524 meV

Positions:
C1 0.508 -1.996 -3.562
C2 -0.020 -2.046 -2.100
C3 -0.347 -3.510 -1.756
C4 -1.209 -1.183 -1.962
C5 -1.461 -0.264 -1.056
C6 -0.532 0.105 0.012
C7 -0.676 -0.926 1.168
O8 0.047 -1.912 1.303
O9 -0.873 1.385 0.532
C10 -0.109 1.986 1.430
C11 1.097 1.496 1.941
C12 1.848 2.207 2.882
C13 1.413 3.430 3.311
C14 0.214 3.961 2.811
C15 -0.524 3.247 1.857
H16 1.414 -2.586 -3.624
H17 0.813 -0.905 -3.747
H18 -0.185 -2.303 -4.329
H19 0.784 -1.729 -1.424
H20 -1.143 -3.881 -2.471
H21 -0.730 -3.585 -0.780
H22 0.513 -4.107 -1.911
H23 -2.034 -1.372 -2.717
H24 -2.395 0.337 -1.005
H25 0.497 0.088 -0.314
H26 -1.471 -0.688 1.887
H27 1.460 0.508 1.588
H28 2.743 1.784 3.251
H29 2.004 3.979 4.066
H30 -0.128 4.889 3.159
H31 -1.426 3.641 1.477

Forces:
C1 905 2338 966
C2 506 -877 -806
C3 -1492 744 -1974
C4 -1744 -742 -1678
C5 -1294 1596 393
C6 813 -394 2003
C7 1449 -1012 -117
O8 -1203 1547 -354
O9 -1380 -725 -1475
C10 1688 927 1245
C11 213 -1441 -616
C12 -877 -300 -831
C13 -34 1153 823
C14 496 -1685 -758
C15 759 212 987
H16 151 -216 -155
H17 -416 -1513 -105
H18 -396 -137 21
H19 -149 52 -179
H20 789 357 745
H21 -284 -293 1289
H22 841 -664 92
H23 1075 159 863
H24 583 -732 -355
H25 388 23 -118
H26 -163 -50 24
H27 -198 821 408
H28 755 -347 283
H29 -486 -280 -536
H30 -447 1101 299
H31 -849 381 -381

**C#CC(=C=O)Cc1ccc(C#N)cc1**

Energy above the relaxed shape: 1172 meV

Positions:
C1 3.624 -1.363 -2.886
C2 2.832 -0.789 -2.141
C3 1.820 -0.358 -1.273
C4 1.803 0.933 -1.122
O5 1.722 2.104 -0.876
C6 0.666 -1.320 -0.781
C7 -0.317 -0.592 0.105
C8 -0.011 -0.284 1.463
C9 -0.934 0.418 2.180
C10 -2.017 0.954 1.650
C11 -3.051 1.713 2.350
N12 -3.812 2.358 3.028
C13 -2.343 0.719 0.260
C14 -1.377 -0.016 -0.481
H15 4.396 -1.769 -3.490
H16 0.183 -1.886 -1.578
H17 1.203 -2.023 -0.158
H18 0.865 -0.719 1.880
H19 -0.688 0.618 3.294
H20 -3.169 1.123 -0.155
H21 -1.605 -0.231 -1.482

Forces:
C1 -982 1039 1114
C2 1686 -1955 -1509
C3 -1262 -1468 -478
C4 -1203 4880 1704
O5 485 -3356 -887
C6 1235 717 896
C7 2547 111 955
C8 -593 -1278 -2259
C9 3356 50 4977
C10 -5021 1332 -3606
C11 -1613 2029 3026
N12 2710 -2446 -2736
C13 4639 -1429 2315
C14 -3469 1265 731
H15 -40 -33 -52
H16 160 429 -193
H17 77 -493 58
H18 476 -56 506
H19 -588 -341 -1974
H20 -2489 1149 -1271
H21 -111 -143 -1316